**Conformers, calculated (gas phase, atoms numbered as in the SMILES, hydrogens last, machine-learned potential, ±0.1 kcal/mol)**

O=C(C[N+](=O)[O-])[C@H]1CCC[C@H]2NCOC[C@H]21

{"conformer": "1", "shape": "O1-C2-C3-N4 148°; C2-C3-N4-O5 -71°; O1-C2-C7-C8 -38°; C2 on C7 axial; N12 on C11 axial; C15 on C16 equatorial; C10 on C11 equatorial; C7 on C16 axial; hydrogen bond N12-H···O1 2.22 Å", "relative_energy_kcal_per_mol": 0.00}
{"conformer": "2", "shape": "O1-C2-C3-N4 3°; C2-C3-N4-O5 88°; O1-C2-C7-C8 -38°; C2 on C7 axial; N12 on C11 axial; C15 on C16 equatorial; C10 on C11 equatorial; C7 on C16 axial; hydrogen bond N12-H···O1 2.19 Å", "relative_energy_kcal_per_mol": 1.38}
{"conformer": "3", "shape": "O1-C2-C3-N4 146°; C2-C3-N4-O5 -68°; O1-C2-C7-C8 -18°; C2 on C7 equatorial; N12 on C11 equatorial; C15 on C16 axial; C10 on C11 axial; C7 on C16 equatorial", "relative_energy_kcal_per_mol": 5.80}
{"conformer": "4", "shape": "O1-C2-C3-N4 94°; C2-C3-N4-O5 -118°; O1-C2-C7-C8 -16°; C2 on C7 equatorial; N12 on C11 equatorial; C15 on C16 axial; C10 on C11 axial; C7 on C16 equatorial", "relative_energy_kcal_per_mol": 7.27}

O=C(C[N+](=O)[O-])[C@H]1CCC[C@H]2NCOC[C@@H]21

{"conformer": "1", "shape": "O1-C2-C3-N4 -162°; C2-C3-N4-O5 -98°; O1-C2-C7-C8 -95°; C2 on C7 equatorial; N12 on C11 equatorial; C15 on C16 equatorial; C10 on C11 equatorial; C7 on C16 equatorial", "relative_energy_kcal_per_mol": 0.00}
{"conformer": "2", "shape": "O1-C2-C3-N4 146°; C2-C3-N4-O5 89°; O1-C2-C7-C8 -87°; C2 on C7 equatorial; N12 on C11 equatorial; C15 on C16 equatorial; C10 on C11 equatorial; C7 on C16 equatorial", "relative_energy_kcal_per_mol": 0.58}
{"conformer": "3", "shape": "O1-C2-C3-N4 7°; C2-C3-N4-O5 86°; O1-C2-C7-C8 -85°; C2 on C7 equatorial; N12 on C11 equatorial; C15 on C16 equatorial; C10 on C11 equatorial; C7 on C16 equatorial", "relative_energy_kcal_per_mol": 0.93}
{"conformer": "4", "shape": "O1-C2-C3-N4 -97°; C2-C3-N4-O5 118°; O1-C2-C7-C8 -87°; C2 on C7 equatorial; N12 on C11 equatorial; C15 on C16 equatorial; C10 on C11 equatorial; C7 on C16 equatorial", "relative_energy_kcal_per_mol": 1.67}

O=C(C[N+](=O)[O-])[C@H]1CCC[C@@H]2NCOC[C@H]21

{"conformer": "1", "shape": "O1-C2-C3-N4 163°; C2-C3-N4-O5 -80°; O1-C2-C7-C8 -42°", "relative_energy_kcal_per_mol": 0.00}
{"conformer": "2", "shape": "O1-C2-C3-N4 -154°; C2-C3-N4-O5 69°; O1-C2-C7-C8 -66°", "relative_energy_kcal_per_mol": 0.70}
{"conformer": "3", "shape": "O1-C2-C3-N4 -129°; C2-C3-N4-O5 -86°; O1-C2-C7-C8 -55°", "relative_energy_kcal_per_mol": 1.12}
{"conformer": "4", "shape": "O1-C2-C3-N4 103°; C2-C3-N4-O5 71°; O1-C2-C7-C8 -44°", "relative_energy_kcal_per_mol": 1.64}
{"conformer": "5", "shape": "O1-C2-C3-N4 -134°; C2-C3-N4-O5 52°; O1-C2-C7-C8 -83°", "relative_energy_kcal_per_mol": 2.21}